Conformers (computed, gas phase, atoms numbered as in the SMILES, hydrogens last, from a machine-learned potential, ±0.4 kJ/mol)

**CNCC[C@@H]1CCCC[C@@H](CO[C@H]2CCCCN2)CC1**

{"conformer": "1", "shape": "C1-N2-C3-C4 -78°; N2-C3-C4-C5 175°; C3-C4-C5-C6 -170°; C9-C10-C11-O12 -59°; C10-C11-O12-C13 -179°; O12 on C13 axial", "delta_e_kj_per_mol": 0.0}
{"conformer": "2", "shape": "C1-N2-C3-C4 -176°; N2-C3-C4-C5 -82°; C3-C4-C5-C6 -167°; C9-C10-C11-O12 -63°; C10-C11-O12-C13 154°; O12 on C13 axial", "delta_e_kj_per_mol": 8.0}
{"conformer": "3", "shape": "C1-N2-C3-C4 178°; N2-C3-C4-C5 82°; C3-C4-C5-C6 -63°; C9-C10-C11-O12 -58°; C10-C11-O12-C13 -74°; O12 on C13 axial", "delta_e_kj_per_mol": 9.4}
{"conformer": "4", "shape": "C1-N2-C3-C4 -79°; N2-C3-C4-C5 173°; C3-C4-C5-C6 -176°; C9-C10-C11-O12 -65°; C10-C11-O12-C13 160°; O12 on C13 axial", "delta_e_kj_per_mol": 11.0}
{"conformer": "5", "shape": "C1-N2-C3-C4 178°; N2-C3-C4-C5 -85°; C3-C4-C5-C6 60°; C9-C10-C11-O12 62°; C10-C11-O12-C13 177°; O12 on C13 axial", "delta_e_kj_per_mol": 13.4}

**CNCC[C@@H]1CCCC[C@H](CO[C@@H]2CCCCN2)CC1**

{"conformer": "1", "shape": "C1-N2-C3-C4 74°; N2-C3-C4-C5 57°; C3-C4-C5-C6 -171°; C9-C10-C11-O12 177°; C10-C11-O12-C13 162°; O12 on C13 equatorial", "delta_e_kj_per_mol": 0.0}
{"conformer": "2", "shape": "C1-N2-C3-C4 -176°; N2-C3-C4-C5 -173°; C3-C4-C5-C6 -61°; C9-C10-C11-O12 61°; C10-C11-O12-C13 85°; O12 on C13 equatorial", "delta_e_kj_per_mol": 5.6}
{"conformer": "3", "shape": "C1-N2-C3-C4 -178°; N2-C3-C4-C5 -68°; C3-C4-C5-C6 -158°; C9-C10-C11-O12 65°; C10-C11-O12-C13 -177°", "delta_e_kj_per_mol": 10.9}
{"conformer": "4", "shape": "C1-N2-C3-C4 175°; N2-C3-C4-C5 174°; C3-C4-C5-C6 -168°; C9-C10-C11-O12 171°; C10-C11-O12-C13 177°", "delta_e_kj_per_mol": 11.3}
{"conformer": "5", "shape": "C1-N2-C3-C4 177°; N2-C3-C4-C5 55°; C3-C4-C5-C6 -179°; C9-C10-C11-O12 -65°; C10-C11-O12-C13 -174°", "delta_e_kj_per_mol": 15.7}

**CNCC[C@@H]1CCCC[C@H](CO[C@H]2CCCCN2)CC1**

{"conformer": "1", "shape": "C1-N2-C3-C4 175°; N2-C3-C4-C5 173°; C3-C4-C5-C6 -174°; C9-C10-C11-O12 59°; C10-C11-O12-C13 166°; O12 on C13 axial", "delta_e_kj_per_mol": 0.0}
{"conformer": "2", "shape": "C1-N2-C3-C4 179°; N2-C3-C4-C5 -63°; C3-C4-C5-C6 -61°; C9-C10-C11-O12 -65°; C10-C11-O12-C13 -179°; O12 on C13 axial", "delta_e_kj_per_mol": 0.1}
{"conformer": "3", "shape": "C1-N2-C3-C4 177°; N2-C3-C4-C5 -179°; C3-C4-C5-C6 69°; C9-C10-C11-O12 60°; C10-C11-O12-C13 -171°; O12 on C13 axial", "delta_e_kj_per_mol": 1.6}
{"conformer": "4", "shape": "C1-N2-C3-C4 175°; N2-C3-C4-C5 54°; C3-C4-C5-C6 -179°; C9-C10-C11-O12 -66°; C10-C11-O12-C13 169°; O12 on C13 equatorial", "delta_e_kj_per_mol": 3.6}
{"conformer": "5", "shape": "C1-N2-C3-C4 177°; N2-C3-C4-C5 -173°; C3-C4-C5-C6 -61°; C9-C10-C11-O12 173°; C10-C11-O12-C13 176°; O12 on C13 equatorial", "delta_e_kj_per_mol": 5.0}

**CNCCCC(=O)c1cnc2cc(Cl)c3nsnc3c2n1**

{"conformer": "1", "shape": "C1-N2-C3-C4 -78°; N2-C3-C4-C5 -56°; C3-C4-C5-C6 70°; C4-C5-C6-O7 60°; C5-C6-C8-C9 175°", "delta_e_kj_per_mol": 0.0}
{"conformer": "2", "shape": "C1-N2-C3-C4 174°; N2-C3-C4-C5 -58°; C3-C4-C5-C6 70°; C4-C5-C6-O7 60°; C5-C6-C8-C9 176°", "delta_e_kj_per_mol": 1.3}
{"conformer": "3", "shape": "C1-N2-C3-C4 82°; N2-C3-C4-C5 68°; C3-C4-C5-C6 -51°; C4-C5-C6-O7 122°; C5-C6-C8-C9 168°", "delta_e_kj_per_mol": 2.3}
{"conformer": "4", "shape": "C1-N2-C3-C4 -179°; N2-C3-C4-C5 60°; C3-C4-C5-C6 72°; C4-C5-C6-O7 4°; C5-C6-C8-C9 177°", "delta_e_kj_per_mol": 9.2}
{"conformer": "5", "shape": "C1-N2-C3-C4 -178°; N2-C3-C4-C5 65°; C3-C4-C5-C6 -174°; C4-C5-C6-O7 5°; C5-C6-C8-C9 -176°", "delta_e_kj_per_mol": 10.0}